## Proton affinities, computed (isolated molecules, 298.15 K, from a machine-learned potential, ±0.5 kcal/mol)

### Nc1cc(C(=O)O)no1

ion formed	atom	proton affinity (kcal/mol)
Nc1cc(C(=O)O)[nH+]o1	N	210.7
Nc1cc(C(O)=[OH+])no1	O	197.1
[NH3+]c1cc(C(=O)O)no1	N	186.7
Nc1cc(C(=O)[OH2+])no1	O	178.4

### C=CCCN(C)C=CB(O)O

ion formed	atom	proton affinity (kcal/mol)
C=CCC[NH+](C)C=CB(O)O	N	221.4
C=CCCN(C)C=CB(O)[OH2+]	O	198.8

### C=COC(C=CCF)[N+](=O)[O-]

ion formed	atom	proton affinity (kcal/mol)
C=C[OH+]C(C=CCF)[N+](=O)[O-]	O	179.7

### C#Cc1cncc(Cl)n1

ion formed	atom	proton affinity (kcal/mol)
C#Cc1cncc(Cl)[nH+]1	N	205.2
C#Cc1c[nH+]cc(Cl)n1	N	204.8

### NCCC(O)CCc1ccccc1

ion formed	atom	proton affinity (kcal/mol)
[NH3+]CCC(O)CCc1ccccc1	N	232.5

### CC(=O)OCC=Cc1cccc(C2CC2)c1

ion formed	atom	proton affinity (kcal/mol)
CC(=[OH+])OCC=Cc1cccc(C2CC2)c1	O	204.3
CC(=O)[OH+]CC=Cc1cccc(C2CC2)c1	O	187.7

### ON=CC1(Cl)CCCCSCC1

ion formed	atom	proton affinity (kcal/mol)
O[NH+]=CC1(Cl)CCCCSCC1	N	205.8
ON=CC1(Cl)CCCC[SH+]CC1	S	203.6
[OH2+]N=CC1(Cl)CCCCSCC1	O	183.5

### CSc1cccc(CCl)c1

ion formed	atom	proton affinity (kcal/mol)
C[SH+]c1cccc(CCl)c1	S	199.8

### NC(=O)N1CCCCC1

ion formed	atom	proton affinity (kcal/mol)
NC(=[OH+])N1CCCCC1	O	220.0